## Conformers (calculated, gas phase, atoms numbered as in the SMILES, hydrogens last, machine-learned potential, ±0.1 kcal/mol)

### N[C@H]1CC[C@H](Oc2ccccc2)C1

| conformer | shape | relative energy (kcal/mol) |
| --- | --- | --- |
| 1 | H14-N1-C2-C3 -177°; C4-C5-O6-C7 172°; C5-O6-C7-C8 1° | 0.00 |
| 2 | H14-N1-C2-C3 64°; C4-C5-O6-C7 75°; C5-O6-C7-C8 -1° | 0.55 |
| 3 | H14-N1-C2-C3 64°; C4-C5-O6-C7 170°; C5-O6-C7-C8 -4° | 0.82 |
| 4 | H14-N1-C2-C3 176°; C4-C5-O6-C7 169°; C5-O6-C7-C8 -2° | 1.05 |

### N[C@H]1CC[C@@H](Oc2ccccc2)C1

| conformer | shape | relative energy (kcal/mol) |
| --- | --- | --- |
| 1 | H14-N1-C2-C3 -66°; C4-C5-O6-C7 -74°; C5-O6-C7-C8 -178° | 0.00 |
| 2 | H14-N1-C2-C3 -63°; C4-C5-O6-C7 -168°; C5-O6-C7-C8 178° | 0.12 |
| 3 | H14-N1-C2-C3 -57°; C4-C5-O6-C7 -172°; C5-O6-C7-C8 -1° | 0.13 |
| 4 | H14-N1-C2-C3 -56°; C4-C5-O6-C7 -77°; C5-O6-C7-C8 -178° | 0.31 |
| 5 | H14-N1-C2-C3 178°; C4-C5-O6-C7 -173°; C5-O6-C7-C8 1° | 0.36 |